Conformers (computed, isolated molecules, atoms numbered as in the SMILES, hydrogens last, from a machine-learned potential, ±0.1 kcal/mol)

CO[C@@H]1NCS[C@@H](S)[C@@H]1OC(=O)c1ccccc1CN:

conformer	shape	relative energy (kcal/mol)
1	C1-O2-C3-N4 -68°; S6-C7-S8-H29 -53°; C7-C9-O10-C11 78°; C9-O10-C11-O12 -1°; O10-C11-C13-C14 -161°; O2 on C3 equatorial; S8 on C7 axial; O10 on C9 axial; hydrogen bond N4-H···N20 2.22 Å	0.00
2	C1-O2-C3-N4 -171°; S6-C7-S8-H29 -180°; C7-C9-O10-C11 88°; C9-O10-C11-O12 4°; O10-C11-C13-C14 -137°; O2 on C3 equatorial; S8 on C7 axial; O10 on C9 axial	8.40
3	C1-O2-C3-N4 -163°; S6-C7-S8-H29 50°; C7-C9-O10-C11 135°; C9-O10-C11-O12 -8°; O10-C11-C13-C14 144°; O2 on C3 equatorial; S8 on C7 axial; O10 on C9 axial	8.45
4	C1-O2-C3-N4 -71°; S6-C7-S8-H29 61°; C7-C9-O10-C11 135°; C9-O10-C11-O12 -9°; O10-C11-C13-C14 -36°; hydrogen bond N20-H···O12 2.25 Å	8.57

CO[C@@H]1NCS[C@@H](S)[C@H]1OC(=O)c1ccccc1CN:

conformer	shape	relative energy (kcal/mol)
1	C1-O2-C3-N4 -68°; S6-C7-S8-H29 63°; C7-C9-O10-C11 -153°; C9-O10-C11-O12 -3°; O10-C11-C13-C14 18°; O2 on C3 axial; S8 on C7 equatorial; O10 on C9 axial; hydrogen bond N20-H···O12 2.25 Å	0.00
2	C1-O2-C3-N4 -72°; S6-C7-S8-H29 169°; C7-C9-O10-C11 -84°; C9-O10-C11-O12 4°; O10-C11-C13-C14 25°; O2 on C3 equatorial; S8 on C7 axial; O10 on C9 equatorial; hydrogen bond N20-H···O12 2.25 Å	0.76
3	C1-O2-C3-N4 -73°; S6-C7-S8-H29 -43°; C7-C9-O10-C11 -78°; C9-O10-C11-O12 3°; O10-C11-C13-C14 26°; O2 on C3 equatorial; S8 on C7 axial; O10 on C9 equatorial; hydrogen bond N20-H···O12 2.25 Å	1.22
4	C1-O2-C3-N4 -69°; S6-C7-S8-H29 68°; C7-C9-O10-C11 -153°; C9-O10-C11-O12 -3°; O10-C11-C13-C14 -158°; O2 on C3 axial; S8 on C7 equatorial; O10 on C9 axial	1.89
5	C1-O2-C3-N4 -72°; S6-C7-S8-H29 167°; C7-C9-O10-C11 -131°; C9-O10-C11-O12 4°; O10-C11-C13-C14 -28°; O2 on C3 equatorial; S8 on C7 axial; O10 on C9 equatorial	2.96

CO[C@@H]1NCS[C@H](S)[C@@H]1OC(=O)c1ccccc1CN:

conformer	shape	relative energy (kcal/mol)
1	C1-O2-C3-N4 -70°; S6-C7-S8-H29 -87°; C7-C9-O10-C11 73°; C9-O10-C11-O12 4°; O10-C11-C13-C14 27°; O2 on C3 axial; S8 on C7 axial; O10 on C9 equatorial; hydrogen bond N20-H···O12 2.26 Å	0.00
2	C1-O2-C3-N4 -73°; S6-C7-S8-H29 -84°; C7-C9-O10-C11 67°; C9-O10-C11-O12 5°; O10-C11-C13-C14 -171°; O2 on C3 axial; S8 on C7 axial; O10 on C9 equatorial	0.09
3	C1-O2-C3-N4 -67°; S6-C7-S8-H29 70°; C7-C9-O10-C11 157°; C9-O10-C11-O12 -3°; O10-C11-C13-C14 154°; O2 on C3 axial; S8 on C7 axial; O10 on C9 equatorial	1.52
4	C1-O2-C3-N4 -67°; S6-C7-S8-H29 -64°; C7-C9-O10-C11 122°; C9-O10-C11-O12 0°; O10-C11-C13-C14 29°; O2 on C3 equatorial; S8 on C7 equatorial; O10 on C9 axial	1.56
5	C1-O2-C3-N4 -67°; S6-C7-S8-H29 -60°; C7-C9-O10-C11 136°; C9-O10-C11-O12 -4°; O10-C11-C13-C14 21°; hydrogen bond N20-H···O12 2.25 Å	2.68

CO[C@@H]1NCSC[C@@H]1N:

conformer	shape	relative energy (kcal/mol)
1	C1-O2-C3-N4 -70°; C7-C8-N9-H20 55°; O2 on C3 axial; N9 on C8 equatorial	0.00
2	C1-O2-C3-N4 -67°; C7-C8-N9-H20 -75°; O2 on C3 axial; N9 on C8 equatorial	0.76
3	C1-O2-C3-N4 -68°; C7-C8-N9-H20 -62°; O2 on C3 axial; N9 on C8 equatorial	1.68
4	C1-O2-C3-N4 -66°; C7-C8-N9-H20 -75°; O2 on C3 axial; N9 on C8 equatorial	2.29
5	C1-O2-C3-N4 -144°; C7-C8-N9-H20 56°; O2 on C3 axial; N9 on C8 equatorial	5.63

CO[C@@H]1NCSC[C@H]1N:

conformer	shape	relative energy (kcal/mol)
1	C1-O2-C3-N4 -71°; C7-C8-N9-H20 -65°; O2 on C3 equatorial; N9 on C8 equatorial	0.00
2	C1-O2-C3-N4 -66°; C7-C8-N9-H20 -82°; O2 on C3 axial; N9 on C8 axial	0.47
3	C1-O2-C3-N4 -65°; C7-C8-N9-H20 55°; O2 on C3 axial; N9 on C8 axial	1.14
4	C1-O2-C3-N4 -141°; C7-C8-N9-H20 37°; O2 on C3 axial; N9 on C8 axial	4.07
5	C1-O2-C3-N4 -73°; C7-C8-N9-H20 -58°; O2 on C3 equatorial; N9 on C8 equatorial	4.36

CO[C@@H]1NN(CCO)[C@@H]2CC[C@@H]21:

conformer	shape	relative energy (kcal/mol)
1	C1-O2-C3-N4 -68°; N4-N5-C6-C7 -69°; N5-C6-C7-O8 69°; C6-C7-O8-H22 -48°	0.00
2	C1-O2-C3-N4 -174°; N4-N5-C6-C7 68°; N5-C6-C7-O8 -70°; C6-C7-O8-H22 51°	1.22
3	C1-O2-C3-N4 -66°; N4-N5-C6-C7 76°; N5-C6-C7-O8 53°; C6-C7-O8-H22 -33°	2.42
4	C1-O2-C3-N4 -174°; N4-N5-C6-C7 171°; N5-C6-C7-O8 -56°; C6-C7-O8-H22 38°	3.41
5	C1-O2-C3-N4 -66°; N4-N5-C6-C7 -59°; N5-C6-C7-O8 63°; C6-C7-O8-H22 -41°	4.26